## Proton affinities (computed, gas phase, 298.15 K, from a machine-learned potential, ±0.03 eV)

### C=Cc1cccc(C(=O)OC[N+](=O)[O-])c1

ion formed                            atom  proton affinity (eV)
C=Cc1cccc(C(=[OH+])OC[N+](=O)[O-])c1  O     8.429

### CC(=O)COC(=O)c1cccc(C(C)=O)c1

ion formed                         atom  proton affinity (eV)
CC(=O)COC(=O)c1cccc(C(C)=[OH+])c1  O     8.909
CC(=O)COC(=[OH+])c1cccc(C(C)=O)c1  O     8.908
CC(=O)C[OH+]C(=O)c1cccc(C(C)=O)c1  O     8.288

### CC(=O)COC(=O)c1cccc(C(C)C)c1

ion formed                        atom  proton affinity (eV)
CC(=O)COC(=[OH+])c1cccc(C(C)C)c1  O     8.980
CC(=O)C[OH+]C(=O)c1cccc(C(C)C)c1  O     8.414